Calculated forces (±0.2 kcal/mol/Å), one bond to hydrogen stretched or pressed. Atoms in the order of the SMILES, hydrogens last

molecule,bond,relaxed length (Å),length (Å),"force on H, away from its neighbour (kcal/mol/Å)",energy above the relaxed shape (kcal/mol)
CS[C@H](Cc1cccs1)OC(C)=O,C1–H16,1.087,0.999,87.3,3.5
CC#CC=N,C1–H8,1.088,0.957,148.4,8.5